**Computed geometry (isolated molecules, Å, at the energy minimum)**

COC(=O)[C@H]1CCC[C@@H](/N=N/c2snnc2Cl)N1, C9H12ClN5O2S:

Rotational constants (GHz): 0.761, 0.128, 0.120

30
C9H12ClN5O2S
S 3.545 -3.189 -0.778
C -1.432 1.074 1.429
O -3.739 0.953 -0.624
N 2.902 -0.482 -0.808
H -5.694 1.272 -0.992
H -1.669 0.187 2.023
H -1.377 1.589 -0.663
C -5.053 0.415 -0.824
N 5.084 -3.579 -1.323
C -1.469 0.685 -0.057
H -0.612 -1.157 -0.049
H -0.001 1.811 2.868
Cl 5.810 0.090 -1.962
H 2.022 0.949 1.631
C -2.800 0.039 -0.354
C -0.047 1.588 1.802
C 5.074 -1.382 -1.539
H -5.369 -0.140 0.054
C 3.802 -1.527 -1.042
H -5.059 -0.246 -1.686
N -0.419 -0.243 -0.446
C 1.021 0.564 1.434
N 5.766 -2.545 -1.684
H 0.150 2.523 1.271
C 0.896 0.215 -0.048
O -3.008 -1.146 -0.294
N 1.817 -0.882 -0.338
H -2.195 1.826 1.631
H 0.889 -0.349 2.020
H 1.165 1.087 -0.651

COC(=O)[C@H]1CCC[C@H](NC(=O)c2ccccc2)[C@@H](Cl)N1, C15H19ClN2O3:

Rotational constants (GHz): 0.553, 0.139, 0.134

40
C15H19ClN2O3
C 1.722 0.715 4.268
H -1.723 -1.566 -1.800
C -1.212 -0.659 -2.139
N -0.994 0.129 -0.929
C 1.377 0.787 -0.618
C 0.255 -1.643 4.407
H 2.272 1.642 4.192
C 0.047 -1.080 -2.893
H -0.037 -1.423 2.301
H -0.219 -1.953 -3.486
C 1.177 0.170 3.106
H 2.217 0.443 -2.548
C 0.436 -1.009 3.182
H -1.892 0.448 -0.597
C -4.076 1.352 -3.325
O 1.577 2.123 1.813
C 1.252 -1.387 -2.010
H 0.947 -1.950 -1.123
H -4.623 0.615 -3.907
C 1.551 0.075 5.487
C 1.389 0.917 1.827
C -2.194 -0.009 -3.113
N 1.386 0.167 0.692
H 0.316 -0.302 -3.606
H -3.558 2.031 -3.997
H 1.985 0.497 6.382
H -0.363 1.891 -0.119
O -2.182 -0.166 -4.305
C 0.818 -1.106 5.558
H 1.959 1.703 -0.531
H 1.099 -0.793 0.755
C -0.068 1.208 -0.911
C 2.035 -0.130 -1.637
Cl -0.088 2.258 -2.419
H 1.924 -2.042 -2.566
H 3.010 -0.403 -1.231
O -3.129 0.704 -2.466
H -0.331 -2.549 4.461
H 0.678 -1.600 6.509
H -4.742 1.896 -2.666

COC(=O)[C@H]1CCC[C@H](NO)C[C@H]([P@](C)C[N+](=O)[O-])C1, C12H23N2O5P:

Rotational constants (GHz): 0.384, 0.203, 0.164

43
C12H23N2O5P
P -0.348 2.625 -0.243
N 0.476 2.581 -2.923
C -0.729 -2.327 -0.217
O 4.165 0.945 -0.256
H 2.610 -2.406 -0.939
H 1.831 2.776 -1.352
C -1.163 0.115 0.557
H -2.742 2.463 -0.476
O 0.841 1.441 -3.183
C 1.821 -1.852 -0.424
H 4.503 1.276 0.578
H -1.640 -2.317 -0.818
H 2.241 -0.028 -1.465
H 0.814 4.214 -1.694
H -3.081 -2.677 4.080
H -2.081 0.151 -0.035
H 0.590 -3.071 -1.694
C 0.488 -2.143 -1.130
C -2.049 -1.797 1.811
H -1.969 2.057 -2.022
C 0.832 3.134 -1.592
O -1.966 -1.265 3.044
H -4.000 -1.294 3.467
H 4.161 -0.988 -0.412
O -2.953 -2.513 1.464
H -0.009 -1.377 1.580
C 2.239 -0.382 -0.426
C -0.894 -1.348 0.942
C -0.030 0.803 -0.214
H -2.092 3.745 -1.497
H 1.913 1.504 0.461
C -1.934 2.722 -1.158
H 1.287 0.196 1.416
C 1.365 0.562 0.390
H 0.301 -1.374 -1.879
H -1.352 0.670 1.481
O -0.212 3.277 -3.656
H 1.809 -2.226 0.603
N 3.600 -0.329 0.117
H -0.676 -3.326 0.220
C -3.056 -1.604 3.909
H -0.041 0.462 -1.248
H -2.871 -1.072 4.835

COC(=O)[C@H]1CCC[C@H](NO)C[C@H]([P@@](C)C[N+](=O)[O-])C1, C12H23N2O5P:

Rotational constants (GHz): 0.400, 0.248, 0.175

43
C12H23N2O5P
H 1.682 0.558 1.981
H -2.011 2.067 -0.262
O 2.027 -2.224 -3.317
C -2.306 0.570 2.075
H -1.192 0.701 3.887
H -1.334 -0.074 -4.222
C -0.972 0.655 2.821
N 1.277 -1.382 -2.847
O -1.179 1.322 -2.696
C -2.271 0.131 0.615
C -1.561 1.071 -0.353
C 1.100 -0.288 1.604
N 0.471 -1.000 3.889
H -3.297 0.018 0.269
H 1.035 0.197 5.246
C -1.897 0.645 -1.776
C -0.046 -0.544 2.593
H 3.911 -1.669 -1.283
O 1.388 0.002 4.376
H 1.080 -1.795 3.717
H -2.815 1.535 2.150
C 1.848 -0.049 -2.535
H -0.444 1.578 2.586
H -2.552 1.212 -4.251
H -2.937 -0.146 2.604
H 1.080 0.689 -2.755
C -1.509 0.985 -4.050
H 0.224 -0.903 -0.281
H 2.715 0.073 -3.176
H 3.616 -1.567 0.451
H 0.104 1.930 0.712
C 3.140 -1.528 -0.526
H 0.343 1.786 -0.993
C 0.755 -0.039 0.127
H 1.753 -1.164 1.657
C -0.050 1.254 -0.127
H -0.859 1.595 -4.669
P 2.378 0.125 -0.762
O 0.100 -1.573 -2.562
H 2.419 -2.344 -0.610
H -0.636 -1.398 2.245
O -2.747 -0.150 -2.078
H -1.832 -0.865 0.528

COC(=O)[C@H]1CCC[C@H](NO)C[C@@H]([P@@](C)C[N+](=O)[O-])C1, C12H23N2O5P:

Rotational constants (GHz): 0.342, 0.231, 0.165

43
C12H23N2O5P
H -2.006 -1.439 -0.089
H -1.510 -2.870 -0.975
H 0.028 3.741 2.642
C 1.288 1.436 -2.409
H -1.128 -3.525 1.438
H 0.905 -2.279 -0.179
H 3.435 -0.463 -3.870
H 3.618 1.297 -3.619
C 0.024 3.004 1.839
H -1.507 -1.372 -2.648
H -1.754 0.703 -1.111
C -0.808 -1.073 -1.865
H -0.702 -1.387 2.228
O -2.801 2.340 2.910
O 2.036 0.347 -2.667
N -0.192 -3.498 1.040
N -2.303 1.225 2.951
O -0.240 -4.521 0.029
C 0.063 0.267 1.097
C 2.916 0.485 -3.789
C 1.034 0.579 -0.058
H -0.952 3.020 1.355
H 1.847 1.235 0.270
H 0.478 -5.099 0.293
H 1.048 -1.412 2.045
H 1.520 -0.337 -0.385
O 1.363 2.449 -3.057
H -0.956 0.496 0.780
C -1.165 -1.900 -0.618
H 2.346 0.692 -4.691
C -0.033 -2.200 0.374
C 0.113 -1.200 1.522
H -0.978 1.821 4.436
C 0.334 1.221 -1.256
H -1.162 0.864 -2.734
C -0.998 1.080 3.642
O -2.770 0.229 2.409
C -0.909 0.453 -1.755
H -0.960 0.073 4.045
H 0.003 2.226 -0.990
H 0.182 -1.363 -2.225
H 0.789 3.293 1.119
P 0.465 1.363 2.528

COC(=O)[C@H]1CCC[C@@](NOCO[Si](C)(C)C)(C(F)F)S1, C12H23F2NO4SSi:

Rotational constants (GHz): 0.447, 0.144, 0.127

44
C12H23F2NO4SSi
H -0.649 -1.911 -1.362
H -0.233 1.065 -0.831
H 1.613 -2.947 1.385
H -4.468 2.055 3.323
C -0.171 0.969 2.321
Si -2.818 0.958 1.846
H 6.429 -0.066 -2.707
H -2.618 -1.515 1.928
H -1.310 0.368 -2.021
O 3.063 0.373 -4.116
H 0.624 1.693 2.150
H -1.224 -0.993 0.027
H -3.358 3.241 2.632
H -4.024 -0.944 2.833
O 4.443 0.025 -2.381
H -2.843 2.222 3.977
H -2.411 -0.818 3.526
C -3.721 1.085 0.231
S 2.309 -1.512 -1.064
H -3.391 0.314 -0.466
F -0.374 -2.878 1.433
H 0.743 1.169 -3.114
C 2.129 0.092 -1.912
H 2.118 -0.592 1.394
O -1.230 1.279 1.474
H -3.549 2.056 -0.235
C -0.354 0.226 -1.516
C -0.426 -1.065 -0.710
C 3.237 0.176 -2.943
H 0.628 -0.574 -3.274
C 0.769 -2.766 0.717
N 1.222 -0.332 0.988
C -3.427 2.238 3.055
H 5.439 -0.682 -4.060
H -4.796 0.967 0.377
H 2.299 0.878 -1.174
H 5.564 1.064 -3.787
O 0.326 -0.330 2.113
C 0.761 0.234 -2.552
C 0.859 -1.390 0.038
C -2.979 -0.736 2.598
H -0.475 0.970 3.371
F 0.738 -3.757 -0.209
C 5.538 0.092 -3.303